Bonds broken and formed, computed (gas phase, 298.15 K, bond dissociation enthalpies in kcal/mol, ±0.6 kcal/mol)

N#CCC(N)(O)c1ccc([N+](=O)[O-])cc1 + chlorine (ClCl) -> hydrogen chloride (Cl) + N#CCC(N)(O)c1ccc([N+](=O)[O-])c(Cl)c1
Broken: H-C in N#CCC(N)(O)c1ccc([N+](=O)[O-])cc1 115.6, Cl-Cl in chlorine (ClCl) 57.8
Formed: H-Cl in hydrogen chloride (Cl) 103.0, C-Cl in N#CCC(N)(O)c1ccc([N+](=O)[O-])c(Cl)c1 92.5
ΔH = 173.4 - 195.5 = -22.1 kcal/mol